Distorted molecules, computed positions (Å), relaxed positions (Å), forces (kcal/mol/Å, ±0.2) and work on the way back, half of force times distance (kcal/mol). Atoms in the order of the SMILES, hydrogens last

COCCNOC(C)=O

atom x y z x0 y0 z0 Fx Fy Fz work
C1 0.482 1.765 1.366 0.483 1.767 1.339 12.2 42.5 -46.6 0.7
O2 0.333 0.445 1.094 0.326 0.385 1.108 -1.3 -66.4 -3.8 2.0
C3 1.513 -0.197 0.543 1.500 -0.171 0.556 -9.9 36.3 25.3 0.7
C4 1.241 -1.618 0.156 1.256 -1.615 0.162 -6.1 -6.2 4.0 0.0
N5 0.460 -1.869 -1.061 0.453 -1.857 -1.034 -10.0 -15.2 32.7 0.4
O6 -0.893 -1.435 -0.741 -0.888 -1.407 -0.761 10.0 21.7 -17.7 0.5
C7 -1.138 -0.165 -1.191 -1.156 -0.163 -1.204 -5.8 11.3 -14.2 0.2
C8 -2.544 0.266 -0.769 -2.517 0.265 -0.757 57.3 13.4 31.0 1.0
O9 -0.367 0.498 -1.875 -0.390 0.487 -1.872 -20.6 -25.5 24.1 0.4
H10 -0.416 2.185 1.792 -0.436 2.129 1.793 -5.8 -3.6 4.3 0.2
H11 0.685 2.300 0.391 0.660 2.300 0.401 -4.6 -1.6 18.8 0.2
H12 1.322 1.957 1.991 1.318 1.960 2.021 17.0 5.2 19.5 0.3
H13 2.346 -0.129 1.290 2.312 -0.129 1.294 -14.4 -5.1 -8.8 0.2
H14 1.817 0.397 -0.314 1.811 0.409 -0.322 3.4 0.5 -8.3 0.0
H15 2.207 -2.056 0.011 2.220 -2.084 -0.048 15.1 -9.7 -10.2 0.5
H16 0.813 -2.191 0.984 0.797 -2.155 0.989 -5.2 5.7 -4.3 0.1
H17 0.750 -1.236 -1.778 0.768 -1.221 -1.767 5.8 15.0 -13.7 0.1
H18 -3.210 -0.528 -0.897 -3.233 -0.540 -0.895 -25.6 -25.3 -5.5 0.4
H19 -2.453 0.490 0.323 -2.463 0.492 0.307 -5.4 -3.0 -19.2 0.2
H20 -2.806 1.151 -1.304 -2.819 1.147 -1.310 -6.1 9.8 -7.5 0.0

Sum of the work: 8.0 kcal/mol. Energy above the relaxed shape: 8.0 kcal/mol

NCC[C@@H](CC=O)C(F)(F)F

atom x y z x0 y0 z0 Fx Fy Fz work
N1 -1.273 1.808 0.072 -1.290 1.804 0.065 -20.0 -6.2 1.4 0.2
C2 0.135 1.772 0.321 0.146 1.755 0.328 16.0 -15.3 5.1 0.2
C3 0.507 0.476 1.042 0.502 0.461 1.045 -9.8 -8.6 -19.2 0.1
C4 -0.020 -0.779 0.337 -0.011 -0.782 0.315 0.6 -7.9 -22.1 0.3
C5 0.431 -0.839 -1.167 0.428 -0.834 -1.151 -4.0 -2.6 12.6 0.1
C6 -0.531 -0.120 -2.067 -0.512 -0.087 -2.061 57.4 56.9 -35.4 1.4
O7 -0.115 0.742 -2.874 -0.158 0.729 -2.876 -32.2 -45.2 36.9 0.9
C8 0.437 -2.051 1.056 0.439 -2.029 1.037 -0.8 16.4 -32.3 0.5
F9 1.772 -2.181 1.005 1.770 -2.182 1.006 -2.1 -6.0 -1.1 0.0
F10 0.093 -2.001 2.317 0.075 -2.015 2.326 -7.3 -8.2 25.8 0.2
F11 -0.109 -3.165 0.504 -0.093 -3.135 0.496 8.3 12.2 8.9 0.2
H12 -1.790 1.974 0.918 -1.802 1.961 0.924 -2.7 -1.4 6.3 0.0
H13 -1.525 2.549 -0.549 -1.513 2.568 -0.558 -0.4 8.4 -10.0 0.1
H14 0.504 2.600 0.913 0.514 2.596 0.922 4.1 8.0 3.7 0.0
H15 0.632 1.794 -0.635 0.659 1.800 -0.633 6.1 3.0 -7.3 0.1
H16 0.092 0.482 2.018 0.087 0.476 2.054 -8.7 3.0 24.5 0.5
H17 1.568 0.374 1.149 1.588 0.399 1.148 16.2 4.0 0.2 0.2
H18 -1.124 -0.789 0.384 -1.102 -0.797 0.358 11.1 -0.6 -1.9 0.1
H19 1.453 -0.436 -1.335 1.440 -0.453 -1.284 -15.7 -6.9 4.9 0.3
H20 0.390 -1.884 -1.496 0.409 -1.872 -1.497 4.2 0.8 1.9 0.0
H21 -1.570 -0.362 -1.966 -1.576 -0.363 -1.965 -19.9 -3.7 -3.0 0.1

Sum of the work: 5.6 kcal/mol. Energy above the relaxed shape: 5.6 kcal/mol

CC/C=C/C=C\C=C\[SiH3]

atom x y z x0 y0 z0 Fx Fy Fz work
C1 -1.832 3.040 -2.494 -1.809 3.064 -2.344 -5.4 16.9 142.0 10.8
C2 -0.409 2.632 -1.849 -0.425 2.677 -1.826 -48.9 -57.9 -6.3 -1.0
C3 -0.277 2.264 -0.381 -0.464 2.227 -0.402 -30.3 -93.0 2.2 4.5
C4 0.053 0.960 0.027 -0.108 1.007 0.027 -53.1 159.3 100.5 8.0
C5 -0.148 0.690 1.484 -0.178 0.617 1.421 -5.3 -37.9 -28.5 2.4
C6 0.046 -0.670 1.861 0.156 -0.585 1.939 -94.5 231.8 203.9 12.6
C7 0.486 -1.639 1.193 0.650 -1.725 1.193 93.5 -231.5 -115.0 17.6
C8 0.852 -2.911 1.719 0.968 -2.907 1.758 -18.5 81.5 81.8 0.7
Si9 1.600 -4.235 0.903 1.597 -4.347 0.784 18.6 -98.1 -86.7 10.6
H10 -2.610 2.260 -2.271 -2.481 2.208 -2.323 23.5 8.5 -29.9 2.1
H11 -2.321 3.923 -1.803 -2.248 3.849 -1.727 33.6 -39.1 -39.3 1.2
H12 -1.617 3.440 -3.423 -1.754 3.433 -3.367 -8.2 5.7 -48.1 -0.8
H13 0.244 3.374 -1.759 0.241 3.540 -1.912 53.2 100.3 -23.1 10.0
H14 0.153 1.947 -2.544 -0.001 1.886 -2.446 -20.1 -0.1 21.6 2.6
H15 -0.741 2.840 0.426 -0.825 2.948 0.327 10.9 14.2 -14.5 1.0
H16 0.161 0.297 -0.689 0.247 0.285 -0.698 25.2 -80.6 -66.2 1.9
H17 -0.634 1.521 2.185 -0.537 1.379 2.103 33.8 -47.8 -37.2 6.6
H18 -0.135 -0.753 3.066 0.050 -0.729 3.009 10.7 -10.2 -69.1 2.8
H19 0.630 -1.669 0.085 0.769 -1.610 0.120 -5.4 15.7 20.9 0.5
H20 0.847 -3.073 2.899 0.839 -2.993 2.835 -8.2 15.7 -54.2 2.4
H21 1.620 -3.958 -0.749 1.658 -3.958 -0.639 1.7 -6.0 51.5 2.9
H22 3.018 -4.855 1.277 2.944 -4.749 1.238 -31.0 24.3 -2.5 2.5
H23 0.622 -5.497 1.080 0.709 -5.519 0.932 24.4 28.4 -3.6 1.0

Sum of the work: 102.8 kcal/mol. Energy above the relaxed shape: 104.3 kcal/mol

NC(=O)NC(=S)NF

atom x y z x0 y0 z0 Fx Fy Fz work
N1 -1.664 1.225 -0.230 -1.664 1.225 -0.230 -0.9 -0.5 -0.5 0.0
C2 -0.499 1.349 0.419 -0.499 1.349 0.419 7.9 -0.4 -0.8 0.0
O3 -0.127 2.320 1.038 -0.127 2.320 1.038 -1.3 2.3 1.3 0.0
N4 0.376 0.227 0.384 0.376 0.227 0.384 -29.0 43.6 -10.3 0.0
C5 0.290 -0.964 -0.231 0.290 -0.964 -0.231 -49.5 80.2 6.2 0.0
S6 -0.885 -1.590 -1.205 -0.885 -1.590 -1.205 10.0 -3.9 1.2 0.0
N7 1.253 -1.664 0.329 1.334 -1.834 0.091 83.4 -216.0 -114.0 35.3
F8 2.508 -1.152 0.486 2.508 -1.152 0.486 24.4 50.7 20.0 0.0
H9 -1.889 0.386 -0.744 -1.889 0.386 -0.744 -0.1 1.2 0.5 0.0
H10 -2.270 2.022 -0.218 -2.270 2.022 -0.218 -0.4 0.0 0.0 0.0
H11 1.218 0.409 0.911 1.218 0.409 0.911 -1.8 2.5 2.0 0.0
H12 1.605 -2.399 -0.706 1.605 -2.399 -0.706 -42.8 40.3 94.6 0.0

Sum of the work: 35.3 kcal/mol. Energy above the relaxed shape: 44.8 kcal/mol

CC(=O)Oc1cccnc1N=[N+]=[N-]

atom x y z x0 y0 z0 Fx Fy Fz work
C1 -1.036 2.806 -1.487 -0.994 2.817 -1.523 70.0 -24.8 -17.5 1.6
C2 -1.052 1.488 -0.766 -1.054 1.519 -0.784 -34.3 27.4 -23.0 0.7
O3 -1.946 0.699 -0.816 -1.922 0.698 -0.839 -2.7 -14.8 2.2 -0.1
O4 0.042 1.370 -0.034 0.067 1.369 -0.006 34.4 -3.9 25.0 0.8
C5 0.259 0.155 0.584 0.225 0.130 0.582 -15.1 -8.2 -6.0 0.4
C6 0.042 -0.030 1.930 0.072 -0.031 1.941 17.1 -6.9 8.9 0.3
C7 0.319 -1.275 2.520 0.307 -1.288 2.492 -6.5 14.1 -16.8 0.2
C8 0.708 -2.299 1.688 0.676 -2.320 1.646 -4.4 2.3 -36.7 0.8
N9 0.840 -2.173 0.343 0.829 -2.169 0.325 -7.7 34.5 3.6 0.1
C10 0.602 -0.942 -0.202 0.611 -0.971 -0.189 19.4 -50.9 23.1 1.0
N11 0.771 -0.773 -1.566 0.774 -0.754 -1.571 3.4 -1.5 -24.8 0.1
N12 1.095 -1.802 -2.223 1.088 -1.780 -2.200 -31.8 84.7 80.7 2.0
N13 1.362 -2.624 -2.891 1.373 -2.635 -2.877 24.3 -70.7 -59.8 0.1
H14 -0.697 3.577 -0.827 -0.705 3.622 -0.853 -0.9 12.1 8.0 0.2
H15 -0.231 2.725 -2.293 -0.233 2.735 -2.297 -22.9 2.2 23.0 0.0
H16 -1.934 3.005 -1.960 -1.957 3.019 -1.975 -41.0 8.8 -14.5 0.6
H17 -0.230 0.802 2.547 -0.224 0.815 2.544 -6.1 7.3 1.9 0.0
H18 0.167 -1.432 3.565 0.201 -1.462 3.552 0.3 -1.1 10.1 0.0
H19 0.858 -3.303 2.006 0.862 -3.314 2.030 4.7 -10.5 12.8 0.2

Sum of the work: 8.9 kcal/mol. Energy above the relaxed shape: 8.8 kcal/mol

Fc1ccc([SiH2]OCS)cc1

atom x y z x0 y0 z0 Fx Fy Fz work
F1 -2.224 -1.570 -3.392 -2.328 -1.611 -3.316 34.4 7.5 58.8 0.3
C2 -1.631 -1.265 -2.097 -1.755 -1.225 -2.166 -87.8 20.2 -29.9 6.9
C3 -2.494 -0.391 -1.305 -2.464 -0.397 -1.314 -12.2 -14.4 11.2 -0.2
C4 -1.906 -0.038 -0.014 -1.860 -0.008 -0.124 43.6 -66.2 -141.0 7.8
C5 -0.487 -0.498 0.124 -0.567 -0.428 0.213 -123.4 140.5 176.4 17.7
Si6 0.229 -0.096 1.787 0.185 0.115 1.820 -41.8 142.4 -46.0 15.2
O7 0.981 1.583 1.696 0.901 1.600 1.762 -269.2 -102.0 26.8 10.8
C8 2.126 1.857 1.579 2.267 1.812 1.551 267.9 -32.1 -15.2 19.8
S9 3.056 1.040 0.025 2.936 1.033 0.055 -10.1 4.7 7.1 0.7
C10 0.222 -1.247 -0.577 0.107 -1.267 -0.682 55.0 -159.1 -156.0 6.6
C11 -0.432 -1.787 -1.757 -0.480 -1.674 -1.874 -6.7 49.5 5.3 2.6
H12 -3.646 -0.174 -1.772 -3.460 -0.076 -1.584 83.5 -8.4 38.0 10.9
H13 -2.310 0.749 0.496 -2.413 0.629 0.554 -20.6 33.6 43.8 0.3
H14 1.122 -0.985 2.088 1.182 -0.880 2.268 79.3 -73.9 32.9 1.5
H15 -0.736 0.283 2.779 -0.904 0.269 2.798 -13.0 -6.5 11.9 1.3
H16 2.868 1.434 2.303 2.865 1.395 2.363 -10.6 2.9 4.2 0.1
H17 2.422 2.820 1.446 2.433 2.883 1.503 4.6 72.4 -9.9 2.0
H18 2.266 1.719 -0.802 2.218 1.759 -0.810 -0.5 0.0 -9.3 0.0
H19 1.185 -1.746 -0.419 1.109 -1.605 -0.450 -4.1 23.6 14.0 1.6
H20 0.017 -2.211 -2.587 0.031 -2.325 -2.568 31.8 -34.6 -23.1 2.0

Sum of the work: 107.9 kcal/mol. Energy above the relaxed shape: 106.5 kcal/mol